**Calculated conformers (isolated molecules, atoms numbered as in the SMILES, hydrogens last, ±0.1 kcal/mol)**

CC(C)(CB(O)O)c1nc(/C(=C/NO)[N+](=O)[O-])cnc1C=O

conformer: shape, energy above the lowest (kcal/mol)
1: C1-C2-C4-B5 73°; C2-C4-B5-O6 93°; C4-B5-O6-H31 -179°; C4-B5-O7-H32 1°; C1-C2-C8-N9 17°; hydrogen bond N13-H···O16 1.98 Å, 0.00
2: C1-C2-C4-B5 -67°; C2-C4-B5-O6 -140°; C4-B5-O6-H31 -175°; C4-B5-O7-H32 169°; C1-C2-C8-N9 103°; hydrogen bond N13-H···O16 2.00 Å, 0.68
3: C1-C2-C4-B5 -73°; C2-C4-B5-O6 -139°; C4-B5-O6-H31 -176°; C4-B5-O7-H32 -170°; C1-C2-C8-N9 113°; hydrogen bond O7-H···O17 2.29 Å; hydrogen bond O14-H···O16 1.61 Å, 0.77
4: C1-C2-C4-B5 -62°; C2-C4-B5-O6 -1°; C4-B5-O6-H31 -180°; C4-B5-O7-H32 0°; C1-C2-C8-N9 -7°; hydrogen bond N13-H···O16 1.93 Å, 1.87

CC(C)(CB(O)O)c1nc(/C(=C\NO)[N+](=O)[O-])cnc1C=O

1: C1-C2-C4-B5 -168°; C2-C4-B5-O6 -33°; C4-B5-O6-H31 179°; C4-B5-O7-H32 173°; C1-C2-C8-N9 107°; hydrogen bond N13-H···N9 1.94 Å; hydrogen bond O14-H···O7 2.05 Å, 0.00
2: C1-C2-C4-B5 -63°; C2-C4-B5-O6 -175°; C4-B5-O6-H31 -10°; C4-B5-O7-H32 177°; C1-C2-C8-N9 127°; hydrogen bond N13-H···N9 1.92 Å; hydrogen bond O14-H···O6 2.16 Å, 0.26
3: C1-C2-C4-B5 -169°; C2-C4-B5-O6 -50°; C4-B5-O6-H31 -175°; C4-B5-O7-H32 -14°; C1-C2-C8-N9 128°, 4.38
4: C1-C2-C4-B5 54°; C2-C4-B5-O6 74°; C4-B5-O6-H31 178°; C4-B5-O7-H32 -180°; C1-C2-C8-N9 124°; hydrogen bond N13-H···N9 1.96 Å, 4.82
5: C1-C2-C4-B5 -179°; C2-C4-B5-O6 97°; C4-B5-O6-H31 -1°; C4-B5-O7-H32 -5°; C1-C2-C8-N9 -150°; hydrogen bond N13-H···N9 1.88 Å; hydrogen bond O14-H···O7 2.12 Å, 6.28

CC(C)(CBr)[C@@]1(C)CSc2ncnnc21

1: C1-C2-C4-Br5 -64°; C1-C2-C6-C7 -73°, 0.00
2: C1-C2-C4-Br5 65°; C1-C2-C6-C7 -174°, 1.14
3: C1-C2-C4-Br5 -64°; C1-C2-C6-C7 166°, 1.17
4: C1-C2-C4-Br5 45°; C1-C2-C6-C7 167°, 1.84
5: C1-C2-C4-Br5 165°; C1-C2-C6-C7 -58°, 1.93